## Effects of one substituent, computed (isolated molecules, 298.15 K, machine-learned potential, ±0.6 kcal/mol)

### Bond dissociation enthalpy

| substituent | molecule | product | bond dissociation enthalpy (kcal/mol) |
| --- | --- | --- | --- |
| mercapto | FC(F)(F)c1ccc(CCS)cc1 | [CH2]c1ccc(C(F)(F)F)cc1 + [CH2]S | 71.9 |
| hydroxy | OCCc1ccc(C(F)(F)F)cc1 | [CH2]O + [CH2]c1ccc(C(F)(F)F)cc1 | 75.4 |
| nitro | O=[N+]([O-])CCc1ccc(C(F)(F)F)cc1 | [CH2][N+](=O)[O-] + [CH2]c1ccc(C(F)(F)F)cc1 | 78.2 |
| methylsulfinyl | CS(=O)CCc1ccc(C(F)(F)F)cc1 | [CH2]S(C)=O + [CH2]c1ccc(C(F)(F)F)cc1 | 78.3 |
| difluoromethyl | FC(F)CCc1ccc(C(F)(F)F)cc1 | [CH2]C(F)F + [CH2]c1ccc(C(F)(F)F)cc1 | 79.9 |
| H | CCc1ccc(C(F)(F)F)cc1 | [CH3] + [CH2]c1ccc(C(F)(F)F)cc1 | 77.8 |
| chloromethyl | FC(F)(F)c1ccc(CCCCl)cc1 | [CH2]c1ccc(C(F)(F)F)cc1 + [CH2]CCl | 78.2 |

### Deprotonation enthalpy

| substituent | molecule | product | deprotonation enthalpy (kcal/mol) |
| --- | --- | --- | --- |
| isopropyl | CC(C)C(N)C(=O)NCC(C)(C)C | CC(C)[C-](N)C(=O)NCC(C)(C)C | 376.4 |
| nitro | CC(C)(C)CNC(=O)C(N)[N+](=O)[O-] | CC(C)(C)CNC(=O)[C-](N)[N+](=O)[O-] | 332.9 |
| hydroxymethyl | CC(C)(C)CNC(=O)C(N)CO | CC(C)(C)CNC(=O)[C-](N)CO | 370.7 |
| 2-thienyl | CC(C)(C)CNC(=O)C(N)c1cccs1 | CC(C)(C)CNC(=O)[C-](N)c1cccs1 | 357.7 |
| mercapto | CC(C)(C)CNC(=O)C(N)S | CC(C)(C)CNC(=O)[C-](N)S | 364.3 |
| methoxycarbonyl | COC(=O)C(N)C(=O)NCC(C)(C)C | COC(=O)[C-](N)C(=O)NCC(C)(C)C | 346.2 |
| benzyl | CC(C)(C)CNC(=O)C(N)Cc1ccccc1 | CC(C)(C)CNC(=O)[C-](N)Cc1ccccc1 | 372.0 |
| tert-butyl | CC(C)(C)CNC(=O)C(N)C(C)(C)C | CC(C)(C)CNC(=O)[C-](N)C(C)(C)C | 376.2 |
| acetoxy | CC(=O)OC(N)C(=O)NCC(C)(C)C | CC(=O)O[C-](N)C(=O)NCC(C)(C)C | 372.8 |
| chloro | CC(C)(C)CNC(=O)C(N)Cl | CC(C)(C)CNC(=O)[C-](N)Cl | 370.0 |
| phenyl | CC(C)(C)CNC(=O)C(N)c1ccccc1 | CC(C)(C)CNC(=O)[C-](N)c1ccccc1 | 361.3 |
| bromo | CC(C)(C)CNC(=O)C(N)Br | CC(C)(C)CNC(=O)[C-](N)Br | 368.6 |
| acetyl | CC(=O)C(N)C(=O)NCC(C)(C)C | CC(=O)[C-](N)C(=O)NCC(C)(C)C | 343.1 |
| aminomethyl | CC(C)(C)CNC(=O)C(N)CN | CC(C)(C)CNC(=O)[C-](N)CN | 375.6 |
| ethyl | CCC(N)C(=O)NCC(C)(C)C | CC[C-](N)C(=O)NCC(C)(C)C | 376.1 |
| methylsulfonyl | CC(C)(C)CNC(=O)C(N)S(C)(=O)=O | CC(C)(C)CNC(=O)[C-](N)S(C)(=O)=O | 347.9 |
| methyl | CC(N)C(=O)NCC(C)(C)C | C[C-](N)C(=O)NCC(C)(C)C | 377.6 |
| carboxy | CC(C)(C)CNC(=O)C(N)C(=O)O | CC(C)(C)CNC(=O)[C-](N)C(=O)O | 341.9 |
| vinyl | C=CC(N)C(=O)NCC(C)(C)C | C=C[C-](N)C(=O)NCC(C)(C)C | 357.3 |
| hydroxy | CC(C)(C)CNC(=O)C(N)O | CC(C)(C)CNC(=O)[C-](N)O | 378.5 |
| cyano | CC(C)(C)CNC(=O)C(N)C#N | CC(C)(C)CNC(=O)[C-](N)C#N | 345.7 |
| H | CC(C)(C)CNC(=O)CN | CC(C)(C)CNC(=O)[CH-]N | 377.0 |
| dimethylamino | CN(C)C(N)C(=O)NCC(C)(C)C | CN(C)[C-](N)C(=O)NCC(C)(C)C | 375.9 |
| trifluoromethyl | CC(C)(C)CNC(=O)C(N)C(F)(F)F | CC(C)(C)CNC(=O)[C-](N)C(F)(F)F | 358.0 |
| formyl | CC(C)(C)CNC(=O)C(N)C=O | CC(C)(C)CNC(=O)[C-](N)C=O | 339.6 |
| acetamido | CC(=O)NC(N)C(=O)NCC(C)(C)C | CC(=O)N[C-](N)C(=O)NCC(C)(C)C | 368.3 |
| cyclopropyl | CC(C)(C)CNC(=O)C(N)C1CC1 | CC(C)(C)CNC(=O)[C-](N)C1CC1 | 375.7 |
| amino | CC(C)(C)CNC(=O)C(N)N | CC(C)(C)CNC(=O)[C-](N)N | 378.5 |
| carbamoyl | CC(C)(C)CNC(=O)C(N)C(N)=O | CC(C)(C)CNC(=O)[C-](N)C(N)=O | 350.1 |
| methoxy | COC(N)C(=O)NCC(C)(C)C | CO[C-](N)C(=O)NCC(C)(C)C | 378.0 |
| fluoro | CC(C)(C)CNC(=O)C(N)F | CC(C)(C)CNC(=O)[C-](N)F | 378.3 |
| methylthio | CSC(N)C(=O)NCC(C)(C)C | CS[C-](N)C(=O)NCC(C)(C)C | 364.3 |
| ethynyl | C#CC(N)C(=O)NCC(C)(C)C | C#C[C-](N)C(=O)NCC(C)(C)C | 355.3 |

### Oxidation of the sulfur atom with hydrogen peroxide with OO

| substituent | molecule | product | reaction enthalpy (kcal/mol) |
| --- | --- | --- | --- |
| 2-furyl | COCCSCc1ccco1 | COCCS(=O)Cc1ccco1 + O | -52.4 |
| oxiranyl | COCCSCC1CO1 | COCCS(=O)CC1CO1 + O | -51.8 |
| trifluoromethyl | COCCSCC(F)(F)F | COCCS(=O)CC(F)(F)F + O | -48.8 |
| methoxymethyl | COCCSCCOC | COCCS(=O)CCOC + O | -52.7 |
| 2-hydroxyethyl | COCCSCCCO | COCCS(=O)CCCO + O | -51.0 |
| methyl | CCSCCOC | CCS(=O)CCOC + O | -53.0 |
| propynyl | CC#CCSCCOC | CC#CCS(=O)CCOC + O | -52.8 |
| H | COCCSC | COCCS(C)=O + O | -52.7 |